Enthalpies of isomers of C9H12O (calculated, isolated molecules, 298.15 K, ±0.2 kcal/mol):

| isomer | enthalpy above the lowest of these (kcal/mol) |
| --- | --- |
| C=C/C=C/C=C/C=C/CO | 0.0 |
| C=C/C=C/C=C/C=C\CO | 1.6 |
| C=C/C=C/C=C\C=C\CO | 1.5 |
| C=C/C=C/C=C\C=C/CO | 3.3 |